Calculated enthalpies of isomers (gas phase, 298.15 K)

**C9H14O3 (±0.2 kcal/mol)**

| isomer | relative enthalpy (kcal/mol) |
| --- | --- |
| C=C(CO/C=C/CCO)C(C)=O | 0.0 |
| C=C(CO/C=C\CCO)C(C)=O | 0.6 |

**C15H12ClFO (±0.3 kcal/mol)**

| isomer | relative enthalpy (kcal/mol) |
| --- | --- |
| Fc1ccc(CO/C=C\c2ccc(Cl)cc2)cc1 | 0.0 |
| Fc1ccc(CO/C=C/c2ccc(Cl)cc2)cc1 | 0.3 |

**C11H12O2S (±0.2 kcal/mol)**

| isomer | relative enthalpy (kcal/mol) |
| --- | --- |
| CSc1cccc(/C=C/CC(=O)O)c1 | 0.0 |
| CSc1cccc(/C=C\CC(=O)O)c1 | 0.4 |

**C15H20 (±0.2 kcal/mol)**

| isomer | relative enthalpy (kcal/mol) |
| --- | --- |
| C=C[C@H]1CC[C@H](Cc2ccccc2)CC1 | 0.0 |
| C=C[C@H]1CC[C@@H](Cc2ccccc2)CC1 | 1.6 |

**C13H18O3S2 (±0.8 kcal/mol)**

| isomer | relative enthalpy (kcal/mol) |
| --- | --- |
| CCOc1cccc(S(=O)(=O)[C@@H]2CCCSC2)c1 | 0.0 |
| C#CC(=O)[C@@]1([C@@H](O)[C@@H]2CCCS2)CSCO[C@H]1C | 47.0 |

**C12H14O (±0.2 kcal/mol)**

| isomer | relative enthalpy (kcal/mol) |
| --- | --- |
| C[C@@H]1CC[C@@H](c2ccccc2)C1=O | 0.0 |
| C[C@@H]1CC[C@H](c2ccccc2)C1=O | 0.4 |

**C15H21FN2O5 (±1 kcal/mol)**

| isomer | relative enthalpy (kcal/mol) |
| --- | --- |
| CCO[C@@H](O)c1cc(COC=O)c(N(C)C)c(F)c1NC(C)=O | 0.0 |
| CCc1oc(O[C@@H](F)/C=N/O)c(OC)c1CC(=O)N1CCCC1 | 59.3 |

**C15H28N2 (±0.3 kcal/mol)**

| isomer | relative enthalpy (kcal/mol) |
| --- | --- |
| C[C@@H]1CC[C@@H]2[C@H](CN[C@@H]3NCCCCC[C@H]32)C1 | 0.0 |
| C[C@@H]1CC[C@@H]2[C@H](CN[C@@H]3NCCCCC[C@@H]32)C1 | 1.2 |
| C[C@@H]1CC[C@@H]2[C@@H](CN[C@H]3NCCCCC[C@@H]32)C1 | 1.6 |
| C[C@@H]1CC[C@@H]2[C@@H](CN[C@@H]3NCCCCC[C@H]32)C1 | 6.0 |